Isomers, calculated (gas phase, 298.15 K)

C9H13F3O2 (±0.01 eV)

| isomer | relative enthalpy (eV) |
| --- | --- |
| C=C[C@@H](O/C=C/C(C)C)OC(F)(F)F | 0.025 |
| C=C[C@@H](O/C=C\C(C)C)OC(F)(F)F | 0.000 |

C5H6ClNO3 (±0.009 eV)

| isomer | relative enthalpy (eV) |
| --- | --- |
| O=C(O)/C=N\C(=O)CCCl | 0.010 |
| O=C(O)/C=N/C(=O)CCCl | 0.000 |

C11H11F3N4O2S (±0.013 eV)

| isomer | relative enthalpy (eV) |
| --- | --- |
| C/C(=C\C[C@@H](Oc1cc[nH]c1)OC(F)(F)F)c1nnns1 | 0.036 |
| C/C(=C/C[C@@H](Oc1cc[nH]c1)OC(F)(F)F)c1nnns1 | 0.000 |

C8H13F (±0.018 eV)

| isomer | relative enthalpy (eV) |
| --- | --- |
| C[C@@H]1[C@H]2CCCC[C@@]12F | 0.913 |
| C[C@@]1(F)CC[C@H]2C[C@H]2C1 | 0.676 |
| F[C@@H]1CC[C@H]2CCC[C@H]21 | 0.000 |

C12H10ClNO2 (±0.011 eV)

| isomer | relative enthalpy (eV) |
| --- | --- |
| N#Cc1ccc(/C=C\C(=O)OCCCl)cc1 | 0.199 |
| N#Cc1ccc(/C=C/C(=O)OCCCl)cc1 | 0.000 |

C9H19N3O (±0.01 eV)

| isomer | relative enthalpy (eV) |
| --- | --- |
| NC[C@@H]1CCN[C@H]2CO[C@@H](N)C[C@@H]12 | 0.293 |
| NC[C@@H]1CCN[C@@H]2CO[C@H](N)C[C@H]12 | 0.268 |
| NC[C@@H]1CCN[C@@H]2CO[C@@H](N)C[C@H]12 | 0.129 |
| NC[C@@H]1CCN[C@@H]2CO[C@@H](N)C[C@@H]12 | 0.000 |

C6H11NO5 (±0.02 eV)

| isomer | relative enthalpy (eV) |
| --- | --- |
| COC[C@@H](NOC(C)=O)C(=O)O | 2.221 |
| COCOC(=O)[C@@H](N)C(=O)OC | 1.256 |
| COC(=O)COC(=O)[C@@H](N)OC | 1.232 |
| CO[C@@H](N)C(=O)OCOC(C)=O | 1.010 |
| COC(=O)[C@@H](N)C(=O)OCCO | 0.953 |
| COCOC(=O)[C@@H](N)OC(C)=O | 0.902 |
| COC(=O)COC(=O)[C@@H](O)CN | 0.847 |
| COC(=O)COC(=O)[C@@H](N)CO | 0.821 |
| CO[C@@H](O)C(=O)OCNC(C)=O | 0.706 |
| CC(=O)O[C@@H](N)C(=O)OCCO | 0.597 |
| O=C(O)C[C@@H](NCCO)C(=O)O | 0.173 |
| COC(=O)N[C@@H](CCO)C(=O)O | 0.000 |

C16H30 (±0.011 eV)

| isomer | relative enthalpy (eV) |
| --- | --- |
| CC(C)(C)[C@@H]1CCCC[C@H]2CCCC[C@H]2C1 | 0.194 |
| CC(C)(C)[C@@H]1CCCC[C@@H]2CCCC[C@@H]2C1 | 0.132 |
| CC(C)(C)[C@@H]1CCCC[C@@H]2CCCC[C@H]2C1 | 0.096 |
| CC(C)(C)[C@@H]1CCCC[C@H]2CCCC[C@@H]2C1 | 0.000 |